# Computed enthalpies of homolysis (gas phase, 298.15 K, ±0.5 kcal/mol)

## CC(CN(C)C)CS(C)(=O)=O

bond  radicals formed                                  enthalpy of homolysis (kcal/mol)
C-C   [CH3] (methyl radical) + CN(C)C[CH]CS(C)(=O)=O   87.5
C-C   C[CH]CS(C)(=O)=O + [CH2]N(C)C                    79.3
C-N   [CH2]C(C)CS(C)(=O)=O + C[N]C                     81.6
C-N   C[N]CC(C)CS(C)(=O)=O + [CH3] (methyl radical)    78.8
C-C   C[CH]CN(C)C + [CH2]S(C)(=O)=O                    92.5
C-S   [CH2]C(C)CN(C)C + C[S](=O)=O                     73.6
C-S   CC(CN(C)C)C[S](=O)=O + [CH3] (methyl radical)    70.1
C-H   [CH2]C(CN(C)C)CS(C)(=O)=O + [H] (hydrogen atom)  102.1
C-H   C[C](CN(C)C)CS(C)(=O)=O + [H] (hydrogen atom)    94.8
C-H   CC([CH]N(C)C)CS(C)(=O)=O + [H] (hydrogen atom)   92.3
C-H   [CH2]N(C)CC(C)CS(C)(=O)=O + [H] (hydrogen atom)  95.0
C-H   CC([CH]S(C)(=O)=O)CN(C)C + [H] (hydrogen atom)   99.2
C-H   [CH2]S(=O)(=O)CC(C)CN(C)C + [H] (hydrogen atom)  104.6

## COc1nc(NC(C)=O)cs1

bond  radicals formed                               enthalpy of homolysis (kcal/mol)
C-O   [CH3] (methyl radical) + CC(=O)Nc1csc([O])n1  53.9
C-O   C[O] (methoxy radical) + CC(=O)Nc1cs[c]n1     104.7
C-N   COc1n[c]cs1 + CC([NH])=O                      114.9
C-N   COc1nc([NH])cs1 + C[C]=O (acetyl radical)     80.1
C-C   COc1nc(N[C]=O)cs1 + [CH3] (methyl radical)    89.1
C-H   [CH2]Oc1nc(NC(C)=O)cs1 + [H] (hydrogen atom)  99.4
N-H   COc1nc([N]C(C)=O)cs1 + [H] (hydrogen atom)    94.4
C-H   [CH2]C(=O)Nc1csc(OC)n1 + [H] (hydrogen atom)  97.7
C-H   COc1nc(NC(C)=O)[c]s1 + [H] (hydrogen atom)    119.9

## OCCCOc1ccccc1

bond  radicals formed                             enthalpy of homolysis (kcal/mol)
C-O   [OH] (hydroxyl radical) + [CH2]CCOc1ccccc1  95.3
C-C   [CH2]O + [CH2]COc1ccccc1                    88.6
C-C   [CH2]CO + [CH2]Oc1ccccc1                    89.4
C-O   [CH2]CCO + [O]c1ccccc1 (phenoxy radical)    68.7
C-O   [O]CCCO + [c]1ccccc1 (phenyl radical)       102.2
O-H   [O]CCCOc1ccccc1 + [H] (hydrogen atom)       105.4
C-H   O[CH]CCOc1ccccc1 + [H] (hydrogen atom)      93.8
C-H   OC[CH]COc1ccccc1 + [H] (hydrogen atom)      101.1
C-H   OCC[CH]Oc1ccccc1 + [H] (hydrogen atom)      96.5
C-H   OCCCOc1[c]cccc1 + [H] (hydrogen atom)       112.6
C-H   OCCCOc1c[c]ccc1 + [H] (hydrogen atom)       112.5
C-H   OCCCOc1cc[c]cc1 + [H] (hydrogen atom)       113.8

## COc1ccc(CCC#N)cc1

bond  radicals formed                              enthalpy of homolysis (kcal/mol)
C-O   [CH3] (methyl radical) + N#CCCc1ccc([O])cc1  65.2
C-O   C[O] (methoxy radical) + N#CCCc1cc[c]cc1     102.1
C-C   COc1cc[c]cc1 + [CH2]CC#N                     104.9
C-C   [CH2]c1ccc(OC)cc1 + [CH2]C#N                 71.0
C-C   [CH2]Cc1ccc(OC)cc1 + [C]#N                   121.7
C-H   [CH2]Oc1ccc(CCC#N)cc1 + [H] (hydrogen atom)  97.8
C-H   COc1[c]cc(CCC#N)cc1 + [H] (hydrogen atom)    112.8
C-H   COc1c[c]c(CCC#N)cc1 + [H] (hydrogen atom)    112.4
C-H   COc1ccc([CH]CC#N)cc1 + [H] (hydrogen atom)   89.1
C-H   COc1ccc(C[CH]C#N)cc1 + [H] (hydrogen atom)   93.4

## O=P(O)(O)Oc1cccc(-c2ccncc2)c1

bond  radicals formed                                         enthalpy of homolysis (kcal/mol)
O-P   O=[P](O)Oc1cccc(-c2ccncc2)c1 + [OH] (hydroxyl radical)  125.0
O-P   O=[P](O)O + [O]c1cccc(-c2ccncc2)c1                      92.4
C-O   [O]P(=O)(O)O + [c]1cccc(-c2ccncc2)c1                    106.9
C-C   O=P(O)(O)Oc1c[c]ccc1 + [c]1ccncc1                       118.1
O-H   [O]P(=O)(O)Oc1cccc(-c2ccncc2)c1 + [H] (hydrogen atom)   116.7
C-H   O=P(O)(O)Oc1[c]ccc(-c2ccncc2)c1 + [H] (hydrogen atom)   115.5
C-H   O=P(O)(O)Oc1c[c]cc(-c2ccncc2)c1 + [H] (hydrogen atom)   113.1
C-H   O=P(O)(O)Oc1cc[c]c(-c2ccncc2)c1 + [H] (hydrogen atom)   113.3
C-H   O=P(O)(O)Oc1cccc(-c2[c]cncc2)c1 + [H] (hydrogen atom)   113.0
C-H   O=P(O)(O)Oc1cccc(-c2c[c]ncc2)c1 + [H] (hydrogen atom)   107.4
C-H   O=P(O)(O)Oc1[c]c(-c2ccncc2)ccc1 + [H] (hydrogen atom)   114.4

## CC(C)c1ccncc1CN

bond  radicals formed                             enthalpy of homolysis (kcal/mol)
C-C   [CH3] (methyl radical) + C[CH]c1ccncc1CN    76.9
C-C   C[CH]C (isopropyl radical) + NCc1[c]ccnc1   100.3
C-C   CC(C)c1[c]cncc1 + [CH2]N                    95.2
C-N   [CH2]c1cnccc1C(C)C + [NH2] (amino radical)  73.7
C-H   [CH2]C(C)c1ccncc1CN + [H] (hydrogen atom)   101.4
C-H   C[C](C)c1ccncc1CN + [H] (hydrogen atom)     91.2
C-H   CC(C)c1[c]cncc1CN + [H] (hydrogen atom)     112.2
C-H   CC(C)c1c[c]ncc1CN + [H] (hydrogen atom)     107.4
C-H   CC(C)c1ccn[c]c1CN + [H] (hydrogen atom)     106.7
C-H   CC(C)c1ccncc1[CH]N + [H] (hydrogen atom)    81.4
N-H   CC(C)c1ccncc1C[NH] + [H] (hydrogen atom)    100.5

## [N-]=[N+]=CCCCc1ccccc1

bond  radicals formed                                     enthalpy of homolysis (kcal/mol)
C-C   [CH]=[N+]=[N-] + [CH2]CCc1ccccc1                    87.1
C-C   [CH2]C=[N+]=[N-] + [CH2]Cc1ccccc1                   72.7
C-C   [CH2]CC=[N+]=[N-] + [CH2]c1ccccc1 (benzyl radical)  78.9
C-C   [CH2]CCC=[N+]=[N-] + [c]1ccccc1 (phenyl radical)    103.7
C-H   [N-]=[N+]=[C]CCCc1ccccc1 + [H] (hydrogen atom)      95.4
C-H   [N-]=[N+]=C[CH]CCc1ccccc1 + [H] (hydrogen atom)     74.2
C-H   [N-]=[N+]=CC[CH]Cc1ccccc1 + [H] (hydrogen atom)     99.6
C-H   [N-]=[N+]=CCC[CH]c1ccccc1 + [H] (hydrogen atom)     89.0
C-H   [N-]=[N+]=CCCCc1[c]cccc1 + [H] (hydrogen atom)      112.2
C-H   [N-]=[N+]=CCCCc1c[c]ccc1 + [H] (hydrogen atom)      112.4
C-H   [N-]=[N+]=CCCCc1cc[c]cc1 + [H] (hydrogen atom)      112.8